# Enthalpies of isomers of C13H21N3O2S, computed (gas phase, 298.15 K, from a machine-learned potential, ±0.8 kcal/mol)

isomer                                         enthalpy above the lowest of these (kcal/mol)
COC(=O)CS[C@@H]1CNC[C@@H]1CCCc1cnc[nH]1        0.0
Cc1ccnc(NS(=O)(=O)C2CCCC2)c1N(C)C              4.7
CS[C@@]1(CC(C)=O)C[C@H](CN)c2c(cnn2C)[C@@H]1O  7.9
C#C[C@@H]1CN[C@@H](OC)C[C@@H]1NC(=O)N1CCCSC1   32.3
C=CCO[C@@H](c1nnsc1OCC)[C@@H]1CCCCN1           54.5